## Computed isomers (gas phase, 298.15 K)

### C15H14BrN3OS (±4 kJ/mol)

isomer	enthalpy above the lowest of these (kJ/mol)
C#Cc1nc(C#C[C@H]2[C@H](OC)NC[C@H]2Br)sc1C#CNC	627
C[C@H](NC(=O)c1cccc2c1SCC2)c1cnc(Br)cn1	0

### C4H6BF3O5 (±2 kJ/mol)

isomer	enthalpy above the lowest of these (kJ/mol)
O=C(O)[C@H](CB(O)O)OC(F)(F)F	0
O=C(OCB(O)O)OCC(F)(F)F	41

### C5H10OSSi (±0.8 kJ/mol)

isomer	enthalpy above the lowest of these (kJ/mol)
C[S@](=O)/C=C/C=C\[SiH3]	6
C[S@](=O)/C=C/C=C/[SiH3]	0
C[S@](=O)/C=C\C=C\[SiH3]	12
C[S@](=O)/C=C\C=C/[SiH3]	19

### C7H10ClNO2 (±0.9 kJ/mol)

isomer	enthalpy above the lowest of these (kJ/mol)
O=C(CCCl)O/N=C/C1CC1	0
O=C(CCCl)O/N=C\C1CC1	1

### C8H14O2S (±0.9 kJ/mol)

isomer	enthalpy above the lowest of these (kJ/mol)
C[S@](=O)/C=C/OCC1CCC1	0
C[S@](=O)/C=C\OCC1CCC1	13

### C7H14O (±0.8 kJ/mol)

isomer	enthalpy above the lowest of these (kJ/mol)
C/C(O)=C\C(C)(C)C	7
C/C(O)=C/C(C)(C)C	0

### C6H7NO2 (±0.8 kJ/mol)

isomer	enthalpy above the lowest of these (kJ/mol)
C#C[C@H]1C(=O)N[C@@H]1OC	0
C#C[C@H]1C(=O)N[C@H]1OC	3

### C10H19NO2S2 (±1 kJ/mol)

isomer	enthalpy above the lowest of these (kJ/mol)
CS(=O)(=O)[C@]1(CCN)CCS[C@@H]2CC[C@H]21	16
CS(=O)(=O)[C@]1(CCN)CCS[C@@H]2CC[C@@H]21	0
CS(=O)(=O)[C@]1(CCN)CCS[C@H]2CC[C@H]21	3
CS(=O)(=O)[C@]1(CCN)CCS[C@H]2CC[C@@H]21	17